Conformers (computed, gas phase, atoms numbered as in the SMILES, hydrogens last, machine-learned potential, ±0.004 eV)

C[Si](C)(C)CSCCCO

conformer: shape | ΔE (eV)
- 1: C1-Si2-C5-S6 61°; Si2-C5-S6-C7 177°; C5-S6-C7-C8 -62°; S6-C7-C8-C9 -57°; C7-C8-C9-O10 78° | 0.000
- 2: C1-Si2-C5-S6 -59°; Si2-C5-S6-C7 177°; C5-S6-C7-C8 60°; S6-C7-C8-C9 47°; C7-C8-C9-O10 50° | 0.053
- 3: C1-Si2-C5-S6 61°; Si2-C5-S6-C7 175°; C5-S6-C7-C8 72°; S6-C7-C8-C9 67°; C7-C8-C9-O10 63° | 0.071
- 4: C1-Si2-C5-S6 177°; Si2-C5-S6-C7 -92°; C5-S6-C7-C8 -70°; S6-C7-C8-C9 -58°; C7-C8-C9-O10 80° | 0.081
- 5: C1-Si2-C5-S6 -179°; Si2-C5-S6-C7 -176°; C5-S6-C7-C8 -71°; S6-C7-C8-C9 -179°; C7-C8-C9-O10 -64° | 0.096

C[Si](C)(C)CSCCCl

- 1: C1-Si2-C5-S6 60°; Si2-C5-S6-C7 176°; C5-S6-C7-C8 75°; S6-C7-C8-Cl9 -179° | 0.000
- 2: C1-Si2-C5-S6 -178°; Si2-C5-S6-C7 93°; C5-S6-C7-C8 81°; S6-C7-C8-Cl9 -178° | 0.048
- 3: C1-Si2-C5-S6 -176°; Si2-C5-S6-C7 -176°; C5-S6-C7-C8 95°; S6-C7-C8-Cl9 -68° | 0.064
- 4: C1-Si2-C5-S6 -178°; Si2-C5-S6-C7 -173°; C5-S6-C7-C8 -65°; S6-C7-C8-Cl9 -65° | 0.064
- 5: C1-Si2-C5-S6 -56°; Si2-C5-S6-C7 -179°; C5-S6-C7-C8 175°; S6-C7-C8-Cl9 67° | 0.095

C[Si](C)(C)CSCCF

- 1: C1-Si2-C5-S6 63°; Si2-C5-S6-C7 -174°; C5-S6-C7-C8 -76°; S6-C7-C8-F9 178° | 0.000
- 2: C1-Si2-C5-S6 54°; Si2-C5-S6-C7 175°; C5-S6-C7-C8 -80°; S6-C7-C8-F9 68° | 0.018
- 3: C1-Si2-C5-S6 -60°; Si2-C5-S6-C7 180°; C5-S6-C7-C8 -180°; S6-C7-C8-F9 180° | 0.049
- 4: C1-Si2-C5-S6 64°; Si2-C5-S6-C7 -174°; C5-S6-C7-C8 -71°; S6-C7-C8-F9 -66° | 0.050
- 5: C1-Si2-C5-S6 -178°; Si2-C5-S6-C7 88°; C5-S6-C7-C8 81°; S6-C7-C8-F9 -70° | 0.064

C[Si](C)(C)CSCc1ccco1

- 1: C1-Si2-C5-S6 61°; Si2-C5-S6-C7 177°; C5-S6-C7-C8 -63°; S6-C7-C8-C9 103° | 0.000
- 2: C1-Si2-C5-S6 53°; Si2-C5-S6-C7 134°; C5-S6-C7-C8 -62°; S6-C7-C8-C9 109° | 0.014
- 3: C1-Si2-C5-S6 -57°; Si2-C5-S6-C7 -179°; C5-S6-C7-C8 57°; S6-C7-C8-C9 79° | 0.029
- 4: C1-Si2-C5-S6 -57°; Si2-C5-S6-C7 -175°; C5-S6-C7-C8 65°; S6-C7-C8-C9 88° | 0.031
- 5: C1-Si2-C5-S6 57°; Si2-C5-S6-C7 -90°; C5-S6-C7-C8 -61°; S6-C7-C8-C9 108° | 0.049

Cc1ccc(CSCC(C)(C)C)cc1

- 1: C4-C5-C6-S7 114°; C5-C6-S7-C8 -56°; C6-S7-C8-C9 -95°; S7-C8-C9-C10 -62° | 0.000
- 2: C4-C5-C6-S7 62°; C5-C6-S7-C8 58°; C6-S7-C8-C9 95°; S7-C8-C9-C10 -180° | 0.000
- 3: C4-C5-C6-S7 69°; C5-C6-S7-C8 62°; C6-S7-C8-C9 -126°; S7-C8-C9-C10 -58° | 0.003
- 4: C4-C5-C6-S7 120°; C5-C6-S7-C8 -61°; C6-S7-C8-C9 146°; S7-C8-C9-C10 174° | 0.017
- 5: C4-C5-C6-S7 68°; C5-C6-S7-C8 62°; C6-S7-C8-C9 174°; S7-C8-C9-C10 -62° | 0.022

Cc1ccc(CSCC(C)C)cc1

- 1: C4-C5-C6-S7 113°; C5-C6-S7-C8 -53°; C6-S7-C8-C9 -68°; S7-C8-C9-C10 -66° | 0.000
- 2: C4-C5-C6-S7 70°; C5-C6-S7-C8 58°; C6-S7-C8-C9 -93°; S7-C8-C9-C10 172° | 0.017
- 3: C4-C5-C6-S7 69°; C5-C6-S7-C8 59°; C6-S7-C8-C9 -92°; S7-C8-C9-C10 -65° | 0.018
- 4: C4-C5-C6-S7 -114°; C5-C6-S7-C8 59°; C6-S7-C8-C9 -176°; S7-C8-C9-C10 -64° | 0.046
- 5: C4-C5-C6-S7 111°; C5-C6-S7-C8 -63°; C6-S7-C8-C9 -175°; S7-C8-C9-C10 -64° | 0.046